Computed conformers (gas phase, atoms numbered as in the SMILES, hydrogens last, ±0.004 eV)

CN[C@H]1CCCC[C@H]1C(=O)Oc1cccnn1

conformer: shape | ΔE (eV)
- 1: C1-N2-C3-C4 69°; C7-C8-C9-O10 47°; C8-C9-O11-C12 -172°; C9-O11-C12-C13 60°; N2 on C3 equatorial; C9 on C8 axial | 0.000
- 2: C1-N2-C3-C4 82°; C7-C8-C9-O10 -2°; C8-C9-O11-C12 -171°; C9-O11-C12-C13 -53°; N2 on C3 axial; C9 on C8 equatorial | 0.003
- 3: C1-N2-C3-C4 63°; C7-C8-C9-O10 111°; C8-C9-O11-C12 179°; C9-O11-C12-C13 -71°; N2 on C3 axial; C9 on C8 equatorial; hydrogen bond N2-H···O10 2.14 Å | 0.004
- 4: C1-N2-C3-C4 68°; C7-C8-C9-O10 -153°; C8-C9-O11-C12 166°; C9-O11-C12-C13 92°; N2 on C3 axial; C9 on C8 equatorial | 0.025
- 5: C1-N2-C3-C4 68°; C7-C8-C9-O10 -124°; C8-C9-O11-C12 170°; C9-O11-C12-C13 -59°; N2 on C3 equatorial; C9 on C8 axial | 0.042

CN[C@H]1CCCC[C@@H]1C(=O)Oc1cccnn1

- 1: C1-N2-C3-C4 70°; C7-C8-C9-O10 -61°; C8-C9-O11-C12 175°; C9-O11-C12-C13 -60°; N2 on C3 equatorial; C9 on C8 equatorial | 0.000
- 2: C1-N2-C3-C4 59°; C7-C8-C9-O10 -107°; C8-C9-O11-C12 -177°; C9-O11-C12-C13 -66°; N2 on C3 equatorial; C9 on C8 equatorial; hydrogen bond N2-H···O10 2.28 Å | 0.023
- 3: C1-N2-C3-C4 68°; C7-C8-C9-O10 105°; C8-C9-O11-C12 -173°; C9-O11-C12-C13 -86°; N2 on C3 equatorial; C9 on C8 equatorial | 0.057
- 4: C1-N2-C3-C4 156°; C7-C8-C9-O10 111°; C8-C9-O11-C12 -179°; C9-O11-C12-C13 -57°; N2 on C3 equatorial; C9 on C8 equatorial | 0.074
- 5: C1-N2-C3-C4 -75°; C7-C8-C9-O10 -87°; C8-C9-O11-C12 178°; C9-O11-C12-C13 78°; N2 on C3 equatorial; C9 on C8 equatorial | 0.075